Geometry, computed (gas phase, Å, at the energy minimum)

**C=C[C@@H](CC#N)C[C@@H](C=C)c1ccc(C)cc1, C16H19N**

Rotational constants (GHz): 0.624, 0.289, 0.261

36
C16H19N
H -3.2814 2.6827 2.0920
H 4.3494 -1.1645 3.0604
C 0.1802 0.4815 -2.6520
H 0.7605 -2.0193 3.0295
C -0.7452 -0.3600 -1.7542
C -0.6663 1.3722 0.1556
C 3.4643 -1.7619 2.8501
H 0.6665 -0.1612 -3.3850
C -2.7995 2.0914 1.3273
H -2.1265 -0.1845 -0.1418
C 1.0496 -1.2164 2.3631
H -0.0978 -1.0454 -1.2027
H -0.9763 -0.6964 1.9012
H -0.1568 2.1190 -0.4631
H 3.7869 0.3591 1.1738
H 3.0992 -2.1740 3.7889
C 2.4046 -0.9393 2.1729
H 2.0498 1.6782 0.0354
H -3.4362 1.4786 0.7054
C 2.7438 0.1129 1.3267
C 1.7601 0.8568 0.6801
H -2.4718 -3.0366 -3.1730
H -2.2317 1.1304 -1.2976
C -0.5496 1.5304 -3.3656
C 0.4099 0.5719 0.8621
H -0.8941 2.7742 1.8267
H -2.3671 -0.6054 -3.2305
C -1.5288 0.4942 -0.7534
C -1.6950 -1.1672 -2.5882
H 3.7711 -2.5970 2.2190
N -1.1582 2.3536 -3.9034
C -1.7610 -2.4970 -2.5645
C -1.4776 2.1382 1.1694
C 0.0680 -0.4727 1.7221
H -1.1052 -3.0786 -1.9292
H 0.9625 0.9521 -2.0575

**C=C[C@@H](CC#N)C[C@H](C=C)c1ccc(C)cc1, C16H19N**

Rotational constants (GHz): 0.696, 0.277, 0.241

36
C16H19N
H 3.0113 1.6142 1.7049
H 0.3099 -4.5906 -3.0095
H -3.6757 0.8126 2.0308
C -2.9353 0.8540 1.2449
H -1.7551 2.2967 2.2018
C -1.8810 1.6637 1.3279
H 0.7779 2.1294 1.6631
H -1.0565 1.0811 -0.5346
H 4.0047 0.2743 2.4883
C 3.0768 0.5859 2.0313
C 0.7241 0.0118 1.2750
C -0.0214 -2.7145 -2.0189
H 2.1971 -1.2926 2.2411
H -1.2946 -1.8078 1.0001
H 0.0446 -3.2391 -4.1029
C 0.5684 1.4633 0.8221
H -1.8206 3.4029 -0.7747
H -0.0356 -0.1885 2.0372
H -0.1075 3.2438 -1.1610
C -0.8232 1.7810 0.2712
H -1.3124 -3.9430 -3.2214
C 2.0671 -0.2727 1.8946
N -0.2627 5.0316 1.4162
C 1.3194 -0.9877 -0.9709
C -0.8651 -2.6844 -0.9117
H -1.7215 -3.3458 -0.8774
H 1.3126 1.6818 0.0509
C -0.8390 3.1878 -0.3543
C 1.0749 -1.8500 -2.0311
H 2.1864 -0.3391 -0.9963
C 0.4688 -0.9550 0.1354
C -0.5202 4.2314 0.6222
H -3.0795 0.2098 0.3868
C -0.2605 -3.6720 -3.1518
C -0.6232 -1.8175 0.1508
H 1.7468 -1.8571 -2.8801

**O=C(Nc1ccccc1)Nc1cccc2n[nH]cc12, C14H12N4O**

Rotational constants (GHz): 0.709, 0.238, 0.200

31
C14H12N4O
C -3.1794 3.4405 -0.6038
C 1.6088 -2.5307 1.6773
C -1.4194 -1.3852 0.1357
C -3.8247 2.2136 -0.6929
C 3.1285 -0.9521 -0.0261
C -1.8187 1.0668 -0.0357
H 3.4365 -2.7578 2.7999
C 0.9734 -1.9956 0.5861
O -2.5458 -1.7784 -0.0983
N -0.3775 -2.2838 0.3062
C 1.5089 -0.5287 -1.4972
H -3.6666 0.0744 -0.4748
H 1.0416 -3.1416 2.3666
C -1.8414 3.4761 -0.2252
H -4.8653 2.1730 -0.9827
H 2.8658 0.5941 -2.6458
C -3.1616 1.0230 -0.4114
N 3.6930 -0.1898 -0.9788
H -3.7097 4.3556 -0.8228
C 1.7498 -1.1944 -0.2982
H -1.3209 4.4202 -0.1475
H -0.1001 0.1081 0.5233
H 4.8067 -1.3405 1.2990
C 3.7593 -1.5190 1.1076
C -1.1649 2.2989 0.0558
N 2.6850 0.0344 -1.8314
H -0.7067 -3.2170 0.4844
H 0.6289 -0.4192 -2.1052
H -0.1227 2.3293 0.3502
N -1.0535 -0.0722 0.2595
C 2.9929 -2.3020 1.9261

**OCCCOCOCc1ccco1, C9H14O4**

Rotational constants (GHz): 0.924, 0.760, 0.519

27
C9H14O4
C -1.5708 -0.1858 -1.4810
H -3.5397 -0.5517 -0.4478
C 0.4812 1.2900 -2.1226
O 1.5618 1.5247 -1.2276
C -0.7971 0.9282 -1.4602
H 2.5102 -0.2286 -1.7301
C -0.4989 -1.5842 1.7501
H 2.2209 0.5900 1.6670
C -2.5429 1.3666 -0.2192
H 0.3569 2.2210 -2.6735
O -1.3813 1.8924 -0.6916
H -0.9186 -2.1971 2.5462
H 0.7399 0.4974 -2.8300
H 1.5490 -1.6922 2.3767
C 2.2711 0.3819 -0.8566
C 0.7867 -0.9264 2.2257
H -1.2324 -0.8090 1.4997
H -3.1248 2.0088 0.4154
H 3.1807 0.7544 -0.3807
O 1.5857 -0.4684 0.0159
H 0.2577 -1.9730 0.0269
H -1.3498 -1.1042 -1.9953
C 1.3030 0.1357 1.2795
H 0.5619 0.9277 1.1444
H 0.6022 -0.4460 3.1896
O -0.2984 -2.4527 0.6487
C -2.7143 0.1006 -0.6693

**C[C@@H](CC(C)(C)C)[N+](=O)[O-], C7H15NO2**

Rotational constants (GHz): 1.962, 0.913, 0.821

25
C7H15NO2
H -0.9522 2.7122 -0.0925
H 1.5561 0.7004 1.8532
O -1.9787 -1.2387 -1.5443
O -2.7579 -1.1974 0.4768
H 1.4825 2.8560 -0.3920
C 0.6107 1.1561 1.5524
C -0.9552 1.6472 -0.3275
H 0.6383 2.2071 1.8414
C -0.4474 -1.4410 0.2124
H -1.7786 1.1961 0.2256
C -0.0380 -2.8717 -0.0954
H 2.4833 1.4016 -0.4302
C 0.5056 -0.4307 -0.4047
H 0.9265 -3.0725 0.3663
H 0.4035 -0.4934 -1.4902
H 1.3704 1.7446 -1.7591
N -1.8438 -1.2664 -0.3317
H -0.7645 -3.5807 0.2973
C 0.3943 1.0343 0.0450
H -0.1938 0.6855 2.1182
H 1.5130 -0.7807 -0.1612
H -0.5665 -1.2954 1.2817
H 0.0505 -3.0119 -1.1709
H -1.1574 1.5357 -1.3932
C 1.4995 1.8038 -0.6774